Computed proton affinities (gas phase, 298.15 K, machine-learned potential, ±0.6 kcal/mol)

**CCc1cccc(C(=O)CC(=O)OC)c1**

| ion formed | atom | proton affinity (kcal/mol) |
| --- | --- | --- |
| CCc1cccc(C(=[OH+])CC(=O)OC)c1 | O | 217.8 |

**CCc1cccc(C(=O)CC(C)(C)C)c1**

| ion formed | atom | proton affinity (kcal/mol) |
| --- | --- | --- |
| CCc1cccc(C(=[OH+])CC(C)(C)C)c1 | O | 211.9 |